**Electron affinities of radicals, calculated (gas phase, 298.15 K, ±0.5 kcal/mol)**

radical                     anion                        electron affinity (kcal/mol)
[CH2]S(=O)(=O)C1CCC1C(=O)O  [CH2-]S(=O)(=O)C1CCC1C(=O)O  67.6
CS(=O)(=O)[C]1CCC1C(=O)O    CS(=O)(=O)[C-]1CCC1C(=O)O    58.0
CS(=O)(=O)C1CC[C]1C(=O)O    CS(=O)(=O)C1CC[C-]1C(=O)O    54.8
CS(=O)(=O)C1CCC1C([O])=O    CS(=O)(=O)C1CCC1C(=O)[O-]    94.3